Isomers of C9H16O, calculated (gas phase, 298.15 K, from a machine-learned potential, ±0.2 kcal/mol):

isomer: relative enthalpy (kcal/mol)
- C=CCOC/C=C\C(C)C: 0.8
- C=CCOC/C=C/C(C)C: 0.0